Computed reaction energies (gas phase, 298.15 K, ±3 kJ/mol)

| reaction | reaction enthalpy (kJ/mol) | ΔG (kJ/mol) | log10 K |
| --- | --- | --- | --- |
| Nc1cc(Cc2ccccc2)on1 + ClCl (chlorine) ⇌ Nc1noc(Cc2ccccc2)c1Cl + Cl (hydrogen chloride) | -108.4 | -105.2 | 18.4 |
| Nc1cc(Cl)on1 + ClCl (chlorine) ⇌ Nc1noc(Cl)c1Cl + Cl (hydrogen chloride) | -104.7 | -103.1 | 18.1 |